Calculated bond strengths (gas phase, 298.15 K, some bonds left out, from a machine-learned potential, ±0.5 kcal/mol):

BrC1Cc2ccncc21:

{"bond": "C-Br", "radicals_formed": "[Br] + [CH]1Cc2ccncc21", "bond_dissociation_enthalpy_kcal_per_mol": 63.7}
{"bond": "C-H", "radicals_formed": "Br[C]1Cc2ccncc21 + [H]", "bond_dissociation_enthalpy_kcal_per_mol": 92.0}
{"bond": "C-H", "radicals_formed": "BrC1[CH]c2ccncc21 + [H]", "bond_dissociation_enthalpy_kcal_per_mol": 93.5}
{"bond": "C-H", "radicals_formed": "BrC1Cc2c[c]ncc21 + [H]", "bond_dissociation_enthalpy_kcal_per_mol": 106.6}
{"bond": "C-H", "radicals_formed": "BrC1Cc2ccn[c]c21 + [H]", "bond_dissociation_enthalpy_kcal_per_mol": 107.5}
{"bond": "C-H", "radicals_formed": "BrC1Cc2[c]cncc21 + [H]", "bond_dissociation_enthalpy_kcal_per_mol": 113.3}

BrC1Cc2n[nH]nc21:

{"bond": "C-Br", "radicals_formed": "[Br] + [CH]1Cc2n[nH]nc21", "bond_dissociation_enthalpy_kcal_per_mol": 64.3}
{"bond": "C-H", "radicals_formed": "Br[C]1Cc2n[nH]nc21 + [H]", "bond_dissociation_enthalpy_kcal_per_mol": 93.8}
{"bond": "C-H", "radicals_formed": "BrC1[CH]c2n[nH]nc21 + [H]", "bond_dissociation_enthalpy_kcal_per_mol": 95.2}
{"bond": "N-H", "radicals_formed": "BrC1CC2=N[N]N=C21 + [H]", "bond_dissociation_enthalpy_kcal_per_mol": 108.3}

BrC1NCCCS1:

{"bond": "C-Br", "radicals_formed": "[Br] + [CH]1NCCCS1", "bond_dissociation_enthalpy_kcal_per_mol": 63.6}
{"bond": "C-H", "radicals_formed": "Br[C]1NCCCS1 + [H]", "bond_dissociation_enthalpy_kcal_per_mol": 93.2}
{"bond": "C-H", "radicals_formed": "BrC1NCC[CH]S1 + [H]", "bond_dissociation_enthalpy_kcal_per_mol": 94.4}
{"bond": "N-H", "radicals_formed": "BrC1[N]CCCS1 + [H]", "bond_dissociation_enthalpy_kcal_per_mol": 96.7}
{"bond": "C-H", "radicals_formed": "BrC1NC[CH]CS1 + [H]", "bond_dissociation_enthalpy_kcal_per_mol": 99.9}

BrCCOc1c[nH]nn1:

{"bond": "C-O", "radicals_formed": "[CH2]CBr + [O]c1c[nH]nn1", "bond_dissociation_enthalpy_kcal_per_mol": 63.8}
{"bond": "C-Br", "radicals_formed": "[Br] + [CH2]COc1c[nH]nn1", "bond_dissociation_enthalpy_kcal_per_mol": 71.5}
{"bond": "C-C", "radicals_formed": "[CH2]Br + [CH2]Oc1c[nH]nn1", "bond_dissociation_enthalpy_kcal_per_mol": 88.7}
{"bond": "C-H", "radicals_formed": "BrC[CH]Oc1c[nH]nn1 + [H]", "bond_dissociation_enthalpy_kcal_per_mol": 93.6}
{"bond": "N-H", "radicals_formed": "BrCCOC1=C[N]N=N1 + [H]", "bond_dissociation_enthalpy_kcal_per_mol": 96.0}
{"bond": "C-H", "radicals_formed": "Br[CH]COc1c[nH]nn1 + [H]", "bond_dissociation_enthalpy_kcal_per_mol": 99.0}
{"bond": "C-O", "radicals_formed": "[O]CCBr + [c]1c[nH]nn1", "bond_dissociation_enthalpy_kcal_per_mol": 107.9}
{"bond": "C-H", "radicals_formed": "BrCCOc1[c][nH]nn1 + [H]", "bond_dissociation_enthalpy_kcal_per_mol": 122.9}

BrCCc1nn[nH]n1:

{"bond": "C-Br", "radicals_formed": "[Br] + [CH2]Cc1nn[nH]n1", "bond_dissociation_enthalpy_kcal_per_mol": 71.0}
{"bond": "C-C", "radicals_formed": "[CH2]Br + [CH2]c1nn[nH]n1", "bond_dissociation_enthalpy_kcal_per_mol": 81.0}
{"bond": "C-H", "radicals_formed": "BrC[CH]c1nn[nH]n1 + [H]", "bond_dissociation_enthalpy_kcal_per_mol": 90.0}
{"bond": "C-H", "radicals_formed": "Br[CH]Cc1nn[nH]n1 + [H]", "bond_dissociation_enthalpy_kcal_per_mol": 99.8}
{"bond": "N-H", "radicals_formed": "BrCCC1=N[N]N=N1 + [H]", "bond_dissociation_enthalpy_kcal_per_mol": 110.3}
{"bond": "C-C", "radicals_formed": "[CH2]CBr + [c]1nn[nH]n1", "bond_dissociation_enthalpy_kcal_per_mol": 111.7}

BrCONc1nnc[nH]1:

{"bond": "N-O", "radicals_formed": "[O]CBr + [NH]c1nnc[nH]1", "bond_dissociation_enthalpy_kcal_per_mol": 40.5}
{"bond": "C-O", "radicals_formed": "[CH2]Br + [O]Nc1nnc[nH]1", "bond_dissociation_enthalpy_kcal_per_mol": 57.0}
{"bond": "C-Br", "radicals_formed": "[Br] + [CH2]ONc1nnc[nH]1", "bond_dissociation_enthalpy_kcal_per_mol": 71.1}
{"bond": "N-H", "radicals_formed": "BrCO[N]c1nnc[nH]1 + [H]", "bond_dissociation_enthalpy_kcal_per_mol": 80.9}
{"bond": "N-H", "radicals_formed": "BrCONC1=NN=C[N]1 + [H]", "bond_dissociation_enthalpy_kcal_per_mol": 93.4}
{"bond": "C-N", "radicals_formed": "[NH]OCBr + [c]1nnc[nH]1", "bond_dissociation_enthalpy_kcal_per_mol": 95.6}
{"bond": "C-H", "radicals_formed": "Br[CH]ONc1nnc[nH]1 + [H]", "bond_dissociation_enthalpy_kcal_per_mol": 99.3}
{"bond": "C-H", "radicals_formed": "BrCONc1nn[c][nH]1 + [H]", "bond_dissociation_enthalpy_kcal_per_mol": 118.6}

BrCONc1nnsn1:

{"bond": "N-O", "radicals_formed": "[O]CBr + [NH]c1nnsn1", "bond_dissociation_enthalpy_kcal_per_mol": 45.1}
{"bond": "C-O", "radicals_formed": "[CH2]Br + [O]Nc1nnsn1", "bond_dissociation_enthalpy_kcal_per_mol": 58.5}
{"bond": "C-Br", "radicals_formed": "[Br] + [CH2]ONc1nnsn1", "bond_dissociation_enthalpy_kcal_per_mol": 69.9}
{"bond": "N-H", "radicals_formed": "BrCO[N]c1nnsn1 + [H]", "bond_dissociation_enthalpy_kcal_per_mol": 82.4}
{"bond": "C-N", "radicals_formed": "[NH]OCBr + [c]1nnsn1", "bond_dissociation_enthalpy_kcal_per_mol": 91.6}
{"bond": "C-H", "radicals_formed": "Br[CH]ONc1nnsn1 + [H]", "bond_dissociation_enthalpy_kcal_per_mol": 99.6}

BrCc1ccccn1:

{"bond": "C-Br", "radicals_formed": "[Br] + [CH2]c1ccccn1", "bond_dissociation_enthalpy_kcal_per_mol": 59.1}
{"bond": "C-H", "radicals_formed": "Br[CH]c1ccccn1 + [H]", "bond_dissociation_enthalpy_kcal_per_mol": 88.6}
{"bond": "C-C", "radicals_formed": "[CH2]Br + [c]1ccccn1", "bond_dissociation_enthalpy_kcal_per_mol": 98.3}
{"bond": "C-H", "radicals_formed": "BrCc1ccc[c]n1 + [H]", "bond_dissociation_enthalpy_kcal_per_mol": 107.7}
{"bond": "C-H", "radicals_formed": "BrCc1c[c]ccn1 + [H]", "bond_dissociation_enthalpy_kcal_per_mol": 112.3}
{"bond": "C-H", "radicals_formed": "BrCc1[c]cccn1 + [H]", "bond_dissociation_enthalpy_kcal_per_mol": 113.3}
{"bond": "C-H", "radicals_formed": "BrCc1cc[c]cn1 + [H]", "bond_dissociation_enthalpy_kcal_per_mol": 113.7}